## Reaction thermochemistry, calculated (gas phase, 298.15 K, ±3 kJ/mol)

reaction: reaction enthalpy (kJ/mol), ΔG (kJ/mol)
C=Cc1ccc2ccc(OC)cc2n1 -> C#Cc1ccc2ccc(OC)cc2n1 + hydrogen ([H][H]): 183, 146
C#Cc1cc([N+](=O)[O-])c2ccc(OC)cc2n1 + water (O) -> C#Cc1ccc2ccc(OC)cc2n1 + nitric acid (O[N+](=O)[O-]): 105, 99
C#Cc1nc2cc(OC)ccc2cc1[N+](=O)[O-] + water (O) -> C#Cc1ccc2ccc(OC)cc2n1 + nitric acid (O[N+](=O)[O-]): 102, 96
C#Cc1ccc2ccc(OC)c(Cl)c2n1 + hydrogen chloride (Cl) -> C#Cc1ccc2ccc(OC)cc2n1 + chlorine (ClCl): 97, 95
C#Cc1ccc2ccc(OCCl)cc2n1 + hydrogen chloride (Cl) -> C#Cc1ccc2ccc(OC)cc2n1 + chlorine (ClCl): 123, 120
C#Cc1ccc2c(Cl)cc(OC)cc2n1 + hydrogen chloride (Cl) -> C#Cc1ccc2ccc(OC)cc2n1 + chlorine (ClCl): 121, 119
acetylene (C#C) + COc1ccc2ccc(C)nc2c1 -> C#Cc1ccc2ccc(OC)cc2n1 + methane (C): -20, -17
CS(=O)C(Cl)C1CO1 + hydrogen chloride (Cl) -> CS(=O)CC1CO1 + chlorine (ClCl): 112, 108
CS(=O)CC(O)CO -> CS(=O)CC1CO1 + water (O): 109, 61
methyloxirane (CC1CO1) + dimethyl sulfoxide (CS(C)=O) -> CS(=O)CC1CO1 + methane (C): -11, -2
CS(=O)CC1(Cl)CO1 + hydrogen chloride (Cl) -> CS(=O)CC1CO1 + chlorine (ClCl): 127, 124
ethane (CC) + CPOC=O -> CPOC(C)=O + methane (C): -43, -42
CC(=O)OPCCl + hydrogen chloride (Cl) -> CPOC(C)=O + chlorine (ClCl): 106, 104
CPOC(=O)CCl + hydrogen chloride (Cl) -> CPOC(C)=O + chlorine (ClCl): 96, 93